**Bonds broken and formed, calculated (isolated molecules, 298.15 K, bond dissociation enthalpies in kcal/mol, ±0.5 kcal/mol)**

COCCPCc1ccccc1 + C → CC + OCCPCc1ccccc1: ΔH -7.0 kcal/mol
  broken: C-O in COCCPCc1ccccc1 82.9, C-H in C 104.7
  formed: C-C in CC 90.0, O-H in OCCPCc1ccccc1 104.6

COCPCCl + F → FCCl + COCP: ΔH 15.3 kcal/mol
  broken: C-P in COCPCCl 70.8, F-H in F 136.3
  formed: C-F in FCCl 109.7, P-H in COCP 82.1